# Bonds broken and formed (computed, gas phase, 298.15 K, bond dissociation enthalpies in kJ/mol, ±2 kJ/mol)

C=COCC(=C)C(C)=O + water (O) → acetic acid (CC(=O)O) + C=CCOC=C; broken C-C in C=COCC(=C)C(C)=O 400.6, O-H in water (O) 496.4; formed C-O in acetic acid (CC(=O)O) 457.5, C-H in C=CCOC=C 457.8; ΔH 897.0 - 915.3 = -18.3 kJ/mol